# Vibrations, calculated (isolated molecules, harmonic)

## C=C[C@H](O/C=C/c1ccncc1)[C@@H]1CO1, C12H13NO2

Vibrational wavenumbers, cm⁻¹: 20, 34, 46, 82, 91, 102, 160, 175, 197, 263, 294, 330, 346, 374, 385, 456, 537, 544, 579, 625, 678, 681, 750, 813, 856, 859, 866, 878, 882, 950, 957, 960, 979, 996, 1002, 1008, 1011, 1018, 1091, 1099, 1110, 1151, 1155, 1161, 1182, 1190, 1239, 1250, 1267, 1278, 1292, 1323, 1330, 1357, 1362, 1386, 1445, 1448, 1452, 1533, 1533, 1596, 1646, 1697, 1712, 3002, 3115, 3149, 3160, 3168, 3170, 3172, 3176, 3186, 3190, 3197, 3213, 3262
Zero-point energy: 6.151 eV
Entropy at 298.15 K (vibrations below 60 cm^-1 counted as 60): 501.9 J/(mol K)
Rotational constants (GHz): 1.309, 0.258, 0.219

## C=C[C@H](O/C=C\c1ccncc1)[C@@H]1CO1, C12H13NO2

Vibrational wavenumbers, cm⁻¹: 19, 30, 67, 79, 89, 93, 180, 185, 201, 268, 320, 343, 372, 389, 408, 488, 537, 581, 585, 637, 677, 745, 754, 769, 834, 850, 860, 875, 884, 942, 957, 959, 981, 992, 1004, 1007, 1012, 1023, 1094, 1099, 1112, 1114, 1152, 1157, 1171, 1190, 1224, 1246, 1265, 1278, 1288, 1306, 1323, 1363, 1366, 1441, 1446, 1453, 1463, 1531, 1534, 1592, 1644, 1698, 1704, 3004, 3114, 3149, 3160, 3168, 3170, 3172, 3177, 3190, 3197, 3212, 3243, 3260
Zero-point energy: 6.166 eV
Entropy at 298.15 K (vibrations below 60 cm^-1 counted as 60): 496.9 J/(mol K)
Rotational constants (GHz): 1.273, 0.293, 0.253

## C=C[C@H](S)O/C=C/CN, C6H11NOS

Vibrational wavenumbers, cm⁻¹: 51, 74, 99, 121, 153, 226, 236, 261, 280, 303, 350, 415, 477, 543, 603, 676, 770, 814, 852, 882, 929, 956, 964, 972, 1015, 1030, 1053, 1138, 1161, 1172, 1214, 1251, 1289, 1320, 1323, 1378, 1380, 1430, 1450, 1516, 1654, 1692, 1709, 2708, 2988, 3059, 3060, 3164, 3184, 3185, 3194, 3262, 3501, 3592
Zero-point energy: 4.469 eV
Entropy at 298.15 K (vibrations below 60 cm^-1 counted as 60): 431.5 J/(mol K)
Rotational constants (GHz): 2.405, 0.649, 0.561

## C=C[C@H](S)O/C=C/OC(F)(F)F, C6H7F3O2S

Vibrational wavenumbers, cm⁻¹: 21, 43, 57, 83, 121, 146, 205, 222, 241, 318, 330, 338, 409, 449, 471, 536, 586, 621, 630, 685, 718, 736, 796, 904, 916, 944, 955, 976, 1014, 1026, 1131, 1170, 1213, 1233, 1257, 1284, 1308, 1321, 1342, 1354, 1371, 1450, 1691, 1726, 2706, 3032, 3165, 3189, 3226, 3240, 3262
Zero-point energy: 3.482 eV
Entropy at 298.15 K (vibrations below 60 cm^-1 counted as 60): 471.6 J/(mol K)
Rotational constants (GHz): 1.919, 0.344, 0.315

## C=C[C@H](S)O/C=C\OC(F)(F)F, C6H7F3O2S

Vibrational wavenumbers, cm⁻¹: 33, 34, 70, 81, 114, 139, 182, 207, 277, 286, 352, 392, 438, 445, 525, 553, 594, 616, 628, 679, 732, 736, 804, 904, 909, 930, 951, 966, 1015, 1034, 1057, 1132, 1180, 1214, 1267, 1280, 1311, 1321, 1354, 1379, 1431, 1450, 1691, 1749, 2701, 3099, 3165, 3188, 3219, 3243, 3262
Zero-point energy: 3.491 eV
Entropy at 298.15 K (vibrations below 60 cm^-1 counted as 60): 468.9 J/(mol K)
Rotational constants (GHz): 1.633, 0.446, 0.404